A distorted molecule, calculated positions (Å), displacements from the relaxed shape (Å), forces (eV/Å, ±0.009) and work on the way back, half of force times distance (eV). Atoms in the order of the SMILES, hydrogens last

**C/C(S)=C\c1ccc(N)cc1**

C1: at (1.794, -1.287, 1.830); moved by (0.000, 0.000, 0.000); force (0.015, -0.007, -0.012); work (0.000)
C2: at (0.357, -1.281, 2.249); moved by (0.000, 0.000, 0.000); force (-0.010, -0.038, 0.050); work (0.000)
S3: at (-0.039, -2.187, 3.717); moved by (0.000, 0.000, 0.000); force (0.000, 0.019, -0.002); work (0.000)
C4: at (-0.664, -0.709, 1.590); moved by (0.000, 0.000, 0.000); force (0.088, -0.094, -0.032); work (0.000)
C5: at (-0.610, -0.070, 0.269); moved by (0.000, 0.000, 0.000); force (0.119, -0.565, 0.735); work (0.000)
C6: at (0.142, -0.576, -0.796); moved by (0.000, 0.000, 0.000); force (0.025, -0.066, 0.080); work (0.000)
C7: at (0.160, 0.053, -2.031); moved by (0.000, 0.000, 0.000); force (0.559, -0.486, -0.566); work (0.000)
C8: at (-0.583, 1.215, -2.248); moved by (0.000, 0.000, 0.000); force (3.090, -2.763, -2.647); work (0.000)
N9: at (-0.613, 1.817, -3.508); moved by (0.000, 0.000, 0.000); force (-0.360, 0.227, 0.370); work (0.000)
C10: at (-1.240, 1.538, -1.169); moved by (0.119, -0.177, 0.032); force (-6.215, 9.629, -2.181); work (1.257)
C11: at (-1.374, 1.077, 0.030); moved by (0.000, 0.000, 0.000); force (0.788, -3.204, 3.957); work (0.000)
H12: at (2.096, -2.270, 1.467); moved by (0.000, 0.000, 0.000); force (-0.009, 0.020, 0.010); work (0.000)
H13: at (1.978, -0.550, 1.052); moved by (0.000, 0.000, 0.000); force (-0.001, -0.003, -0.004); work (0.000)
H14: at (2.430, -1.051, 2.685); moved by (0.000, 0.000, 0.000); force (-0.003, -0.004, 0.004); work (0.000)
H15: at (1.057, -1.858, 4.412); moved by (0.000, 0.000, 0.000); force (0.010, -0.004, 0.005); work (0.000)
H16: at (-1.633, -0.705, 2.078); moved by (0.000, 0.000, 0.000); force (-0.012, 0.006, 0.008); work (0.000)
H17: at (0.702, -1.491, -0.664); moved by (0.000, 0.000, 0.000); force (-0.006, 0.018, -0.010); work (0.000)
H18: at (0.740, -0.368, -2.842); moved by (0.000, 0.000, 0.000); force (0.073, -0.117, 0.017); work (0.000)
H19: at (-0.846, 2.796, -3.492); moved by (0.000, 0.000, 0.000); force (-0.049, 0.035, 0.033); work (0.000)
H20: at (0.204, 1.644, -4.069); moved by (0.000, 0.000, 0.000); force (0.021, -0.038, 0.096); work (0.000)
H21: at (-1.957, 2.604, -1.357); moved by (0.000, 0.000, 0.000); force (1.896, -2.767, 0.430); work (0.000)
H22: at (-1.982, 1.481, 0.828); moved by (0.000, 0.000, 0.000); force (-0.019, 0.206, -0.339); work (0.000)

Sum of the work: 1.257 eV. Energy above the relaxed shape: 1.387 eV